Bond dissociation enthalpies (computed, isolated molecules, 298.15 K, ±2 kJ/mol)

Nc1cc(Br)cc(Cc2ccccc2)c1:

bond,radicals formed,bond dissociation enthalpy (kJ/mol)
C-N,amino radical ([NH2]) + Brc1c[c]cc(Cc2ccccc2)c1,438
C-Br,Nc1c[c]cc(Cc2ccccc2)c1 + bromine atom ([Br]),345
C-C,Nc1c[c]cc(Br)c1 + benzyl radical ([CH2]c1ccccc1),380
C-C,[CH2]c1cc(N)cc(Br)c1 + phenyl radical ([c]1ccccc1),381
N-H,[NH]c1cc(Br)cc(Cc2ccccc2)c1 + hydrogen atom ([H]),383
C-H,Nc1[c]c(Br)cc(Cc2ccccc2)c1 + hydrogen atom ([H]),480
C-H,Nc1cc(Br)[c]c(Cc2ccccc2)c1 + hydrogen atom ([H]),481
C-H,Nc1cc(Br)cc([CH]c2ccccc2)c1 + hydrogen atom ([H]),349
C-H,Nc1cc(Br)cc(Cc2[c]cccc2)c1 + hydrogen atom ([H]),471
C-H,Nc1cc(Br)cc(Cc2c[c]ccc2)c1 + hydrogen atom ([H]),471
C-H,Nc1cc(Br)cc(Cc2cc[c]cc2)c1 + hydrogen atom ([H]),472
C-H,Nc1[c]c(Cc2ccccc2)cc(Br)c1 + hydrogen atom ([H]),477

Nc1cc(C2CC2)cc(C(F)(F)F)c1:

bond,radicals formed,bond dissociation enthalpy (kJ/mol)
C-N,amino radical ([NH2]) + FC(F)(F)c1c[c]cc(C2CC2)c1,439
C-C,Nc1c[c]cc(C(F)(F)F)c1 + [CH]1CC1,474
C-C,Nc1c[c]cc(C2CC2)c1 + F[C](F)F,464
C-F,Nc1cc([C](F)F)cc(C2CC2)c1 + fluorine atom ([F]),501
N-H,[NH]c1cc(C2CC2)cc(C(F)(F)F)c1 + hydrogen atom ([H]),385
C-H,Nc1[c]c(C2CC2)cc(C(F)(F)F)c1 + hydrogen atom ([H]),474
C-H,Nc1cc([C]2CC2)cc(C(F)(F)F)c1 + hydrogen atom ([H]),410
C-H,Nc1cc(C2[CH]C2)cc(C(F)(F)F)c1 + hydrogen atom ([H]),453
C-H,Nc1cc(C2CC2)[c]c(C(F)(F)F)c1 + hydrogen atom ([H]),479
C-H,Nc1[c]c(C(F)(F)F)cc(C2CC2)c1 + hydrogen atom ([H]),482

Nc1cc(CO)cc(C(=O)O)c1:

bond,radicals formed,bond dissociation enthalpy (kJ/mol)
C-N,amino radical ([NH2]) + O=C(O)c1c[c]cc(CO)c1,439
C-C,Nc1c[c]cc(C(=O)O)c1 + [CH2]O,416
C-O,[CH2]c1cc(N)cc(C(=O)O)c1 + hydroxyl radical ([OH]),342
C-C,Nc1c[c]cc(CO)c1 + O=[C]O,447
C-O,Nc1cc([C]=O)cc(CO)c1 + hydroxyl radical ([OH]),458
N-H,[NH]c1cc(CO)cc(C(=O)O)c1 + hydrogen atom ([H]),387
C-H,Nc1[c]c(CO)cc(C(=O)O)c1 + hydrogen atom ([H]),477
C-H,Nc1cc([CH]O)cc(C(=O)O)c1 + hydrogen atom ([H]),348
O-H,Nc1cc(C[O])cc(C(=O)O)c1 + hydrogen atom ([H]),439
C-H,Nc1cc(CO)[c]c(C(=O)O)c1 + hydrogen atom ([H]),481
O-H,Nc1cc(CO)cc(C([O])=O)c1 + hydrogen atom ([H]),457
C-H,Nc1[c]c(C(=O)O)cc(CO)c1 + hydrogen atom ([H]),480

Nc1cc(O)cc(CO)c1:

bond,radicals formed,bond dissociation enthalpy (kJ/mol)
C-N,amino radical ([NH2]) + OCc1c[c]cc(O)c1,437
C-O,Nc1c[c]cc(CO)c1 + hydroxyl radical ([OH]),467
C-C,Nc1c[c]cc(O)c1 + [CH2]O,416
C-O,[CH2]c1cc(N)cc(O)c1 + hydroxyl radical ([OH]),342
N-H,[NH]c1cc(O)cc(CO)c1 + hydrogen atom ([H]),384
C-H,Nc1[c]c(O)cc(CO)c1 + hydrogen atom ([H]),480
O-H,Nc1cc([O])cc(CO)c1 + hydrogen atom ([H]),365
C-H,Nc1cc(O)[c]c(CO)c1 + hydrogen atom ([H]),482
C-H,Nc1cc(O)cc([CH]O)c1 + hydrogen atom ([H]),352
O-H,Nc1cc(O)cc(C[O])c1 + hydrogen atom ([H]),439
C-H,Nc1[c]c(CO)cc(O)c1 + hydrogen atom ([H]),478

Nc1cc(O)cc(Cc2ccccc2)c1:

bond,radicals formed,bond dissociation enthalpy (kJ/mol)
C-N,amino radical ([NH2]) + Oc1c[c]cc(Cc2ccccc2)c1,437
C-O,Nc1c[c]cc(Cc2ccccc2)c1 + hydroxyl radical ([OH]),467
C-C,Nc1c[c]cc(O)c1 + benzyl radical ([CH2]c1ccccc1),380
C-C,[CH2]c1cc(N)cc(O)c1 + phenyl radical ([c]1ccccc1),380
N-H,[NH]c1cc(O)cc(Cc2ccccc2)c1 + hydrogen atom ([H]),380
C-H,Nc1[c]c(O)cc(Cc2ccccc2)c1 + hydrogen atom ([H]),480
O-H,Nc1cc([O])cc(Cc2ccccc2)c1 + hydrogen atom ([H]),363
C-H,Nc1cc(O)[c]c(Cc2ccccc2)c1 + hydrogen atom ([H]),479
C-H,Nc1cc(O)cc([CH]c2ccccc2)c1 + hydrogen atom ([H]),348
C-H,Nc1cc(O)cc(Cc2[c]cccc2)c1 + hydrogen atom ([H]),471
C-H,Nc1cc(O)cc(Cc2c[c]ccc2)c1 + hydrogen atom ([H]),470
C-H,Nc1cc(O)cc(Cc2cc[c]cc2)c1 + hydrogen atom ([H]),472
C-H,Nc1[c]c(Cc2ccccc2)cc(O)c1 + hydrogen atom ([H]),478

Nc1cc(S)cc(C(F)(F)F)c1:

bond,radicals formed,bond dissociation enthalpy (kJ/mol)
C-N,amino radical ([NH2]) + FC(F)(F)c1c[c]cc(S)c1,441
C-S,Nc1c[c]cc(C(F)(F)F)c1 + sulfanyl radical ([SH]),368
C-C,Nc1c[c]cc(S)c1 + F[C](F)F,461
C-F,Nc1cc(S)cc([C](F)F)c1 + fluorine atom ([F]),500
N-H,[NH]c1cc(S)cc(C(F)(F)F)c1 + hydrogen atom ([H]),390
C-H,Nc1[c]c(S)cc(C(F)(F)F)c1 + hydrogen atom ([H]),477
S-H,Nc1cc([S])cc(C(F)(F)F)c1 + hydrogen atom ([H]),341
C-H,Nc1cc(S)[c]c(C(F)(F)F)c1 + hydrogen atom ([H]),482
C-H,Nc1[c]c(C(F)(F)F)cc(S)c1 + hydrogen atom ([H]),483

O=C(O)c1cc(Br)cc(CO)c1:

bond,radicals formed,bond dissociation enthalpy (kJ/mol)
C-O,O=[C]c1cc(Br)cc(CO)c1 + hydroxyl radical ([OH]),460
C-C,O=[C]O + OCc1c[c]cc(Br)c1,444
C-Br,O=C(O)c1c[c]cc(CO)c1 + bromine atom ([Br]),342
C-C,O=C(O)c1c[c]cc(Br)c1 + [CH2]O,417
C-O,[CH2]c1cc(Br)cc(C(=O)O)c1 + hydroxyl radical ([OH]),341
O-H,[O]C(=O)c1cc(Br)cc(CO)c1 + hydrogen atom ([H]),461
C-H,O=C(O)c1[c]c(Br)cc(CO)c1 + hydrogen atom ([H]),483
C-H,O=C(O)c1cc(Br)[c]c(CO)c1 + hydrogen atom ([H]),480
C-H,O=C(O)c1cc(Br)cc([CH]O)c1 + hydrogen atom ([H]),346
O-H,[O]Cc1cc(Br)cc(C(=O)O)c1 + hydrogen atom ([H]),440
C-H,O=C(O)c1[c]c(CO)cc(Br)c1 + hydrogen atom ([H]),479

O=C(O)c1cc(S)cc([N+](=O)[O-])c1:

bond,radicals formed,bond dissociation enthalpy (kJ/mol)
C-O,O=[C]c1cc(S)cc([N+](=O)[O-])c1 + hydroxyl radical ([OH]),462
C-C,O=[C]O + O=[N+]([O-])c1c[c]cc(S)c1,444
C-S,O=C(O)c1c[c]cc([N+](=O)[O-])c1 + sulfanyl radical ([SH]),368
O-H,[O]C(=O)c1cc(S)cc([N+](=O)[O-])c1 + hydrogen atom ([H]),464
C-H,O=C(O)c1[c]c(S)cc([N+](=O)[O-])c1 + hydrogen atom ([H]),483
S-H,O=C(O)c1cc([S])cc([N+](=O)[O-])c1 + hydrogen atom ([H]),346
C-H,O=C(O)c1cc(S)[c]c([N+](=O)[O-])c1 + hydrogen atom ([H]),484
C-H,O=C(O)c1[c]c([N+](=O)[O-])cc(S)c1 + hydrogen atom ([H]),491
C-N,O=C(O)c1c[c]cc(S)c1 + O=[N+][O-],302